## Tautomers, computed (gas phase, 298.15 K, ±1.7 kJ/mol)

tautomer A: tautomer B; ΔH (A to B) (kJ/mol); ΔG (A to B) (kJ/mol)
OC(O)=C1C=CNC=C1: O=C(O)C1C=CNC=C1; -70; -69